Conformers of CC(=O)O/C=C/[C@H](C=O)CF, computed (gas phase, atoms numbered as in the SMILES, hydrogens last, ±0.004 eV)

| conformer | shape | energy above the lowest (eV) |
| --- | --- | --- |
| 1 | C1-C2-O4-C5 -178°; C2-O4-C5-C6 -176°; C5-C6-C7-C8 -110°; C6-C7-C8-O9 -119°; C6-C7-C10-F11 -63° | 0.000 |
| 2 | C1-C2-O4-C5 -180°; C2-O4-C5-C6 -179°; C5-C6-C7-C8 -108°; C6-C7-C8-O9 -144°; C6-C7-C10-F11 53° | 0.015 |
| 3 | C1-C2-O4-C5 178°; C2-O4-C5-C6 179°; C5-C6-C7-C8 -121°; C6-C7-C8-O9 7°; C6-C7-C10-F11 62° | 0.035 |
| 4 | C1-C2-O4-C5 -178°; C2-O4-C5-C6 -174°; C5-C6-C7-C8 110°; C6-C7-C8-O9 119°; C6-C7-C10-F11 67° | 0.074 |